Calculated positions (Å), relaxed molecules. Atoms in the order of the SMILES, hydrogens last

28
C12H14O2
O 1.908 1.957 -2.016
C 2.359 1.462 -1.012
C 1.532 0.805 0.063
C 0.103 0.468 -0.368
C 0.039 -0.884 -1.094
C 0.955 -0.980 -2.278
C 1.569 -2.249 -2.659
O 2.334 -1.250 -1.977
C -0.855 0.468 0.799
C -0.602 -0.299 1.938
C -1.497 -0.310 3.002
C -2.663 0.447 2.943
C -2.925 1.213 1.815
C -2.027 1.221 0.752
H 3.443 1.503 -0.810
H 1.522 1.511 0.900
H 2.071 -0.077 0.412
H -0.216 1.244 -1.066
H 0.295 -1.683 -0.394
H -0.988 -1.058 -1.423
H 0.829 -0.226 -3.047
H 1.858 -2.417 -3.689
H 1.355 -3.134 -2.073
H 0.302 -0.891 1.998
H -1.283 -0.908 3.877
H -3.357 0.440 3.771
H -3.827 1.806 1.760
H -2.234 1.821 -0.125

Bonds of each atom but hydrogen, with their lengths:
O1: C2 1.207
C2: O1 1.207, C3 1.507, H15 1.103
C3: C2 1.507, C4 1.530, H16 1.095, H17 1.091
C4: C3 1.530, C5 1.536, C9 1.510, H18 1.091
C5: C4 1.536, C6 1.500, H19 1.093, H20 1.092
C6: C5 1.500, C7 1.460, O8 1.437, H21 1.084
C7: C6 1.460, O8 1.431, H22 1.083, H23 1.083
O8: C6 1.437, C7 1.431
C9: C4 1.510, C10 1.396, C14 1.394
C10: C9 1.396, C11 1.390, H24 1.082
C11: C10 1.390, C12 1.391, H25 1.081
C12: C11 1.391, C13 1.388, H26 1.080
C13: C12 1.388, C14 1.392, H27 1.081
C14: C9 1.394, C13 1.392, H28 1.083

Double bond: O1=C2
Aromatic bonds: C9:C10, C9:C14, C10:C11, C11:C12, C12:C13, C13:C14

C4 [C@@H]: H18, C5, C9 clockwise seen from C3

SMILES: O=CC[C@@H](C[C@@H]1CO1)c1ccccc1


20
C8H7F3OS
O 0.184 -1.573 1.326
C -0.792 -0.961 0.617
C -1.857 -1.679 0.245
C -3.007 -1.103 -0.494
F -3.577 -0.056 0.135
F -3.962 -2.023 -0.661
F -2.681 -0.653 -1.721
C -0.591 0.512 0.366
C 0.807 0.811 -0.084
C 1.838 1.305 0.670
C 3.056 1.414 -0.058
C 2.922 0.994 -1.350
S 1.329 0.467 -1.685
H 0.967 -1.009 1.320
H -1.918 -2.727 0.488
H -0.764 1.040 1.306
H -1.321 0.876 -0.352
H 1.717 1.601 1.702
H 3.979 1.790 0.354
H 3.672 0.974 -2.122

Bonds of each atom but hydrogen, with their lengths:
O1: C2 1.353, H14 0.965
C2: O1 1.353, C3 1.337, C8 1.508
C3: C2 1.337, C4 1.483, H15 1.078
C4: C3 1.483, F5 1.348, F6 1.337, F7 1.347
F5: C4 1.348
F6: C4 1.337
F7: C4 1.347
C8: C2 1.508, C9 1.499, H16 1.092, H17 1.087
C9: C8 1.499, C10 1.369, S13 1.719
C10: C9 1.369, C11 1.423, H18 1.080
C11: C10 1.423, C12 1.365, H19 1.078
C12: C11 1.365, S13 1.711, H20 1.077
S13: C9 1.719, C12 1.711

Double bond: C2=C3
Aromatic bonds: C9:C10, C9:S13, C10:C11, C11:C12, C12:S13

C2=C3 E: O1 and C4 on opposite sides

SMILES: O/C(=C/C(F)(F)F)Cc1cccs1


21
C6H10BFO3
C -0.241 -1.767 -1.703
C -0.102 -0.444 -1.776
C -1.184 0.424 -2.331
F -0.703 1.109 -3.444
C 1.158 0.255 -1.351
O 0.905 1.412 -0.560
C 0.546 1.223 0.725
C 0.380 0.072 1.396
B -0.028 0.121 2.885
O -0.238 -1.005 3.641
O -0.199 1.327 3.501
H 0.530 -2.390 -1.270
H -1.126 -2.259 -2.079
H -2.039 -0.172 -2.646
H -1.500 1.173 -1.606
H 1.674 0.639 -2.229
H 1.823 -0.430 -0.820
H 0.395 2.178 1.212
H 0.516 -0.871 0.884
H -0.110 -1.816 3.153
H -0.456 1.218 4.418

Bonds of each atom but hydrogen, with their lengths:
C1: C2 1.332, H12 1.082, H13 1.080
C2: C1 1.332, C3 1.494, C5 1.502
C3: C2 1.494, F4 1.393, H14 1.089, H15 1.089
F4: C3 1.393
C5: C2 1.502, O6 1.424, H16 1.088, H17 1.092
O6: C5 1.424, C7 1.348
C7: O6 1.348, C8 1.343, H18 1.083
C8: C7 1.343, B9 1.545, H19 1.082
B9: C8 1.545, O10 1.372, O11 1.365
O10: B9 1.372, H20 0.955
O11: B9 1.365, H21 0.959

Double bonds: C1=C2, C7=C8

C7=C8 E: O6 and B9 on opposite sides

SMILES: C=C(CF)CO/C=C/B(O)O


19
C9H6F3N
C -3.671 0.392 0.637
C -2.235 0.390 0.394
C -1.045 0.371 0.190
C 0.361 0.376 -0.050
C 1.056 1.585 -0.133
C 2.420 1.572 -0.365
C 3.060 0.348 -0.508
N 2.420 -0.820 -0.433
C 1.114 -0.799 -0.211
C 0.434 -2.152 -0.139
F -0.166 -2.327 1.045
F 1.286 -3.150 -0.308
F -0.513 -2.264 -1.081
H -4.053 -0.626 0.662
H -3.898 0.868 1.589
H -4.191 0.935 -0.150
H 0.514 2.512 -0.015
H 2.981 2.493 -0.435
H 4.125 0.295 -0.688

Bonds of each atom but hydrogen, with their lengths:
C1: C2 1.456, H14 1.088, H15 1.088, H16 1.088
C2: C1 1.456, C3 1.208
C3: C2 1.208, C4 1.426
C4: C3 1.426, C5 1.397, C9 1.405
C5: C4 1.397, C6 1.384, H17 1.080
C6: C5 1.384, C7 1.389, H18 1.081
C7: C6 1.389, N8 1.334, H19 1.081
N8: C7 1.334, C9 1.325
C9: C4 1.405, N8 1.325, C10 1.516
C10: C9 1.516, F11 1.339, F12 1.323, F13 1.340
F11: C10 1.339
F12: C10 1.323
F13: C10 1.340

Triple bond: C2#C3
Aromatic bonds: C4:C5, C4:C9, C5:C6, C6:C7, C7:N8, N8:C9

SMILES: CC#Cc1cccnc1C(F)(F)F


22
C7H10O4S
C 3.481 1.853 1.254
S 2.522 1.222 -0.123
O 2.955 -0.195 -0.309
C 0.934 0.979 0.839
O 1.131 -0.159 1.601
C -0.179 0.897 -0.148
C -0.868 -0.219 -0.392
C -1.947 -0.213 -1.410
O -2.243 0.769 -2.061
C -2.711 -1.483 -1.609
C -3.188 -2.233 -0.440
O -2.078 -2.693 -1.197
H 3.356 1.181 2.100
H 4.519 1.874 0.930
H 3.141 2.861 1.490
H 0.817 1.849 1.488
H 1.732 -0.724 1.076
H -0.415 1.796 -0.707
H -0.652 -1.138 0.133
H -3.268 -1.533 -2.535
H -4.091 -2.820 -0.535
H -2.949 -1.872 0.554

Bonds of each atom but hydrogen, with their lengths:
C1: S2 1.793, H13 1.088, H14 1.088, H15 1.090
S2: C1 1.793, O3 1.493, C4 1.872
O3: S2 1.493
C4: S2 1.872, O5 1.384, C6 1.490, H16 1.092
O5: C4 1.384, H17 0.978
C6: C4 1.490, C7 1.334, H18 1.085
C7: C6 1.334, C8 1.483, H19 1.080
C8: C7 1.483, O9 1.215, C10 1.495
O9: C8 1.215
C10: C8 1.495, C11 1.469, O12 1.426, H20 1.082
C11: C10 1.469, O12 1.420, H21 1.081, H22 1.084
O12: C10 1.426, C11 1.420

Double bonds: S2=O3, C6=C7, C8=O9

C4 [C@H]: H16, O5, C6 anticlockwise seen from S2
C6=C7 E: C4 and C8 on opposite sides

SMILES: C[S@@](=O)[C@H](O)/C=C/C(=O)[C@@H]1CO1


27
C12H12O3
O 1.328 2.160 -1.818
C 0.323 2.398 -1.193
C -0.372 1.413 -0.295
C 0.154 -0.014 -0.421
C -0.284 -0.876 0.777
C 0.258 -0.378 2.065
C -0.309 0.102 3.202
C 0.769 0.449 4.081
C 1.906 0.157 3.408
O 1.617 -0.347 2.177
C -0.280 -0.640 -1.699
C 0.375 -1.029 -2.820
C -0.616 -1.567 -3.705
C -1.797 -1.460 -3.054
O -1.617 -0.896 -1.827
H -0.136 3.401 -1.237
H -1.446 1.455 -0.497
H -0.245 1.780 0.731
H 1.244 0.024 -0.444
H 0.050 -1.902 0.607
H -1.371 -0.896 0.842
H -1.364 0.192 3.390
H 0.704 0.857 5.073
H 2.949 0.240 3.647
H 1.431 -0.923 -2.997
H -0.467 -1.974 -4.689
H -2.807 -1.726 -3.304

Bonds of each atom but hydrogen, with their lengths:
O1: C2 1.207
C2: O1 1.207, C3 1.503, H16 1.104
C3: C2 1.503, C4 1.526, H17 1.094, H18 1.097
C4: C3 1.526, C5 1.540, C11 1.488, H19 1.091
C5: C4 1.540, C6 1.483, H20 1.092, H21 1.089
C6: C5 1.483, C7 1.358, O10 1.364
C7: C6 1.358, C8 1.434, H22 1.075
C8: C7 1.434, C9 1.353, H23 1.075
C9: C8 1.353, O10 1.361, H24 1.073
O10: C6 1.364, C9 1.361
C11: C4 1.488, C12 1.355, O15 1.367
C12: C11 1.355, C13 1.433, H25 1.076
C13: C12 1.433, C14 1.353, H26 1.075
C14: C13 1.353, O15 1.362, H27 1.074
O15: C11 1.367, C14 1.362

Double bond: O1=C2
Aromatic bonds: C6:C7, C6:O10, C7:C8, C8:C9, C9:O10, C11:C12, C11:O15, C12:C13, C13:C14, C14:O15

C4 [C@@H]: H19, C5, C11 clockwise seen from C3

SMILES: O=CC[C@@H](Cc1ccco1)c1ccco1


25
C10H8N2O5
O 1.687 -3.225 1.452
C 1.804 -2.031 1.334
N 2.696 -1.355 0.531
C 2.434 0.010 0.435
O 3.105 0.800 -0.169
C 1.133 0.278 1.198
C 0.024 0.509 0.199
C -0.481 1.797 0.034
C -1.464 2.060 -0.910
C -1.931 1.012 -1.683
N -2.969 1.278 -2.687
O -3.362 2.429 -2.802
O -3.376 0.331 -3.345
C -1.452 -0.282 -1.545
C -0.470 -0.526 -0.597
C 0.983 -0.980 2.066
O -0.333 -1.386 2.282
H 3.432 -1.805 0.012
H 1.265 1.176 1.796
H -0.098 2.603 0.644
H -1.864 3.051 -1.053
H -1.848 -1.069 -2.166
H -0.102 -1.536 -0.480
H 1.502 -0.802 3.017
H -0.314 -2.337 2.436

Bonds of each atom but hydrogen, with their lengths:
O1: C2 1.206
C2: O1 1.206, N3 1.377, C16 1.521
N3: C2 1.377, C4 1.393, H18 1.007
C4: N3 1.393, O5 1.200, C6 1.532
O5: C4 1.200
C6: C4 1.532, C7 1.510, C16 1.536, H19 1.087
C7: C6 1.510, C8 1.393, C15 1.396
C8: C7 1.393, C9 1.388, H20 1.081
C9: C8 1.388, C10 1.383, H21 1.078
C10: C9 1.383, N11 1.468, C14 1.387
N11: C10 1.468, O12 1.222, O13 1.223
O12: N11 1.222
O13: N11 1.223
C14: C10 1.387, C15 1.387, H22 1.078
C15: C7 1.396, C14 1.387, H23 1.081
C16: C2 1.521, C6 1.536, O17 1.394, H24 1.098
O17: C16 1.394, H25 0.964

Double bonds: O1=C2, C4=O5, N11=O12
Aromatic bonds: C7:C8, C7:C15, C8:C9, C9:C10, C10:C14, C14:C15

C6 [C@@H]: H19, C7, C16 clockwise seen from C4

SMILES: O=C1NC(=O)[C@@H](c2ccc([N+](=O)[O-])cc2)[C@H]1O


13
C5H6O2
C 0.985 -0.557 2.424
C 0.732 -0.169 1.312
C 0.390 0.251 -0.046
C 0.705 -0.883 -1.006
O -0.065 -1.266 -1.853
C -1.070 0.697 -0.163
O -1.343 1.235 -1.435
H 1.210 -0.881 3.409
H 1.034 1.090 -0.332
H 1.696 -1.350 -0.886
H -1.262 1.481 0.565
H -1.719 -0.151 0.066
H -1.291 0.504 -2.056

Bonds of each atom but hydrogen, with their lengths:
C1: C2 1.205, H8 1.061
C2: C1 1.205, C3 1.462
C3: C2 1.462, C4 1.519, C6 1.531, H9 1.096
C4: C3 1.519, O5 1.207, H10 1.102
O5: C4 1.207
C6: C3 1.531, O7 1.408, H11 1.087, H12 1.092
O7: C6 1.408, H13 0.961

Double bond: C4=O5
Triple bond: C1#C2

C3 [C@@H]: H9, C4, C6 clockwise seen from C2

SMILES: C#C[C@@H](C=O)CO